Computed heats of reaction (gas phase, 298.15 K, ±3 kJ/mol):

reaction	type	heat of reaction (kJ/mol)	ΔG (kJ/mol)	log10 K
C=CCC(O)C=CC=O + ClCl (chlorine) ⇌ C=CC(Cl)C(O)C=CC=O + Cl (hydrogen chloride)	chlorination of a saturated carbon	-114.4	-110.5	19.4
C=CCC(O)C=CC=O + [H][H] (hydrogen) ⇌ C=CCC(O)CCC=O	hydrogenation of the C=C bond	-110.1	-75.4	13.2
C=CCC(O)C=CC=O + C (methane) ⇌ C=CCC(O)C=CC + C=O (formaldehyde)	exchange of groups with methane	54.7	47.7	-8.4
C=CCC(O)C=CC=O + C=CC=C (1,3-butadiene) ⇌ C=CCC(O)C1CC=CCC1C=O	Diels-Alder reaction with 1,3-butadiene	-151.6	-89.2	15.6
C=CCC(O)C=CC=O + C#N (hydrogen cyanide) ⇌ C=CCC(O)C=CC(O)C#N	addition of hydrogen cyanide to the carbonyl group	-36.9	8.5	-1.5
C=CCC(O)C=CC=O + [H][H] (hydrogen) ⇌ CCCC(O)C=CC=O	hydrogenation of the C=C bond	-114.9	-79.7	14.0
C=CCC(O)C=CC=O + O (water) ⇌ C=CCC(O)C(O)CC=O	addition of water to the C=C bond	-37.4	12.8	-2.2
C=CCC(O)C=CC=O ⇌ C=CC=CC=CC=O + O (water)	loss of water	4.8	-42.1	7.4
CC#CC(=O)C=CC(O)C(F)F + O (water) ⇌ CC#CC(=O)CC(O)C(O)C(F)F	addition of water to the C=C bond	-50.5	-1.6	0.3
CC#CC(=O)C=CC(O)C(F)F ⇌ CC#CC(=O)C=CC=C(F)F + O (water)	loss of water	42.0	-5.8	1.0
CC#CC(=O)C=CC(O)C(F)F + [H][H] (hydrogen) ⇌ CC=CC(=O)C=CC(O)C(F)F	hydrogenation of the C#C bond to C=C	-175.2	-135.3	23.7
CC#CC(=O)C=CC(O)C(F)F + NO (hydroxylamine) ⇌ CC#CC(C=CC(O)C(F)F)=NO + O (water)	oxime formation	-59.1	-51.9	9.1
CC#CC(=O)C=CC(O)C(F)F + [H][H] (hydrogen) ⇌ CC#CC(=O)CCC(O)C(F)F	hydrogenation of the C=C bond	-124.3	-85.2	14.9
CC#CC(=O)C=CC(O)C(F)F ⇌ CC#CC(=O)C=CC(=O)C(F)F + [H][H] (hydrogen)	loss of hydrogen from the alcohol	89.2	50.8	-8.9
CC#CC(=O)C=CC(O)C(F)F + ClCl (chlorine) ⇌ CC#CC(=O)C=CC(O)C(F)(F)Cl + Cl (hydrogen chloride)	chlorination of a saturated carbon	-119.8	-115.3	20.2
CC#CC(O)C=CC(=O)CC + BrBr (bromine) ⇌ CC#CC(O)C(Br)C(Br)C(=O)CC	addition of bromine to the C=C bond	-112.8	-61.5	10.8
CC#CC(O)C=CC(=O)CC + C#N (hydrogen cyanide) ⇌ CC#CC(O)C=CC(O)(C#N)CC	addition of hydrogen cyanide to the carbonyl group	-38.3	10.1	-1.8
CC#CC(O)C=CC(=O)CC + O (water) ⇌ CC#CC(O)CC(O)C(=O)CC	addition of water to the C=C bond	-56.3	-5.3	0.9
CC#CC(O)C=CC(=O)CC + CN (methylamine) ⇌ CC#CC(O)C=CC(CC)=NC + O (water)	imine formation with methylamine	1.1	6.3	-1.1
CC#CC(O)C=CC(=O)CC + CO (methanol) ⇌ CC#CC(O)C=CC(O)(CC)OC	addition of methanol to the carbonyl group	-26.7	28.4	-5.0
CC#CC(O)C=CC(=O)CC + O (water) ⇌ CC#CC(O)C=CC(O)(O)CC	hydration of the carbonyl group	-13.6	35.9	-6.3
CC#CC(O)C=CC(=O)CC + [H][H] (hydrogen) ⇌ CC=CC(O)C=CC(=O)CC	hydrogenation of the C#C bond to C=C	-171.4	-130.6	22.9
CC#CC(O)C=CC(=O)CC + Cl (hydrogen chloride) ⇌ CC#CC(O)C(Cl)CC(=O)CC	addition of hydrogen chloride to the C=C bond	-64.5	-16.6	2.9
CC#CC(O)C=CC=O + O (water) ⇌ CC#CC(O)C(O)CC=O	addition of water to the C=C bond	-44.9	7.0	-1.2
CC#CC(O)C=CC=O + C (methane) ⇌ C=CC=O (acrolein) + CC#CC(C)O	exchange of groups with methane	14.6	7.3	-1.3
CC#CC(O)C=CC=O + ClCl (chlorine) ⇌ O=CC=CC(O)C#CCCl + Cl (hydrogen chloride)	chlorination of a saturated carbon	-96.9	-92.2	16.2
CC#CC(O)C=CC=O + Cl (hydrogen chloride) ⇌ CC#CC(O)C(Cl)CC=O	addition of hydrogen chloride to the C=C bond	-60.2	-13.0	2.3
CC#CC(O)C=CC=O + [H][H] (hydrogen) ⇌ CC#CC(O)C=CCO	hydrogenation of the C=O bond	-59.6	-24.0	4.2
CC#CC(O)C=CC=O + O (water) ⇌ CC#CC(O)CC(O)C=O	addition of water to the C=C bond	-48.0	3.3	-0.6
CC#CC(O)C=CC=O + CO (methanol) ⇌ CC#CC(O)C=CC(O)OC	addition of methanol to the carbonyl group	-34.9	25.5	-4.5
CC#CC(O)C=CC=O ⇌ CC#CC(=O)C=CC=O + [H][H] (hydrogen)	loss of hydrogen from the alcohol	55.4	19.0	-3.3
CC(=O)C(=O)C=CC(O)[SiH3] + Br (hydrogen bromide) ⇌ CC(=O)C(=O)C(Br)CC(O)[SiH3]	addition of hydrogen bromide to the C=C bond	-52.1	-5.7	1.0
CC(=O)C(=O)C=CC(O)[SiH3] + [H][H] (hydrogen) ⇌ CC(=O)C(=O)CCC(O)[SiH3]	hydrogenation of the C=C bond	-111.7	-73.5	12.9
CC(=O)C(=O)C=CC(O)[SiH3] + NO (hydroxylamine) ⇌ CC(=O)C(C=CC(O)[SiH3])=NO + O (water)	oxime formation	-55.4	-47.2	8.3
CC(=O)C(=O)C=CC(O)[SiH3] + C#N (hydrogen cyanide) ⇌ CC(O)(C#N)C(=O)C=CC(O)[SiH3]	addition of hydrogen cyanide to the carbonyl group	-58.0	-7.8	1.4
CC(=O)C(=O)C=CC(O)[SiH3] + [H][H] (hydrogen) ⇌ CC(O)C(=O)C=CC(O)[SiH3]	hydrogenation of the C=O bond	-79.3	-40.3	7.1
CC(=O)C(=O)C=CC(O)[SiH3] + C (methane) ⇌ CC(C)=O (acetone) + O=CC=CC(O)[SiH3]	exchange of groups with methane	15.3	4.8	-0.8
CC(=O)C(=O)C=CC(O)[SiH3] + C (methane) ⇌ C=CC(=O)C(C)=O + CC(O)[SiH3]	exchange of groups with methane	31.3	20.9	-3.7
CC(=O)C(=O)C=CC(O)[SiH3] + C=CC=C (1,3-butadiene) ⇌ CC(=O)C(=O)C1CC=CCC1C(O)[SiH3]	Diels-Alder reaction with 1,3-butadiene	-159.9	-93.6	16.4
CC(=O)C(=O)C=CCO + ClCl (chlorine) ⇌ CC(=O)C(=O)C=CC(O)Cl + Cl (hydrogen chloride)	chlorination of a saturated carbon	-133.1	-129.7	22.7
CC(=O)C(=O)C=CCO + [H][H] (hydrogen) ⇌ CC(=O)C(O)C=CCO	hydrogenation of the C=O bond	-73.4	-35.2	6.2
CC(=O)C(=O)C=CCO + C (methane) ⇌ CC(C)=O (acetone) + O=CC=CCO	exchange of groups with methane	14.5	5.5	-1.0
CC(=O)C(=O)C=CCO + ClCl (chlorine) ⇌ O=C(C=CCO)C(=O)CCl + Cl (hydrogen chloride)	chlorination of a saturated carbon	-98.7	-95.5	16.7
CC(=O)C(=O)C=CCO + C (methane) ⇌ CC(=O)C=CCO + CC=O (acetaldehyde)	exchange of groups with methane	19.9	10.5	-1.8
CC(=O)C(=O)C=CCO + O (water) ⇌ CC(=O)C(O)(O)C=CCO	hydration of the carbonyl group	-25.1	23.1	-4.1
CC(=O)C(=O)C=CCO + C#N (hydrogen cyanide) ⇌ CC(O)(C#N)C(=O)C=CCO	addition of hydrogen cyanide to the carbonyl group	-57.2	-7.8	1.4
CC(=O)C(=O)C=CCO ⇌ CC(=O)C(=O)C=CC=O + [H][H] (hydrogen)	loss of hydrogen from the alcohol	71.6	35.1	-6.1
CC(=O)C=CC(O)C(C)(C)C + C=CC=C (1,3-butadiene) ⇌ CC(=O)C1CC=CCC1C(O)C(C)(C)C	Diels-Alder reaction with 1,3-butadiene	-142.9	-75.7	13.3
CC(=O)C=CC(O)C(C)(C)C + CN (methylamine) ⇌ CN=C(C)C=CC(O)C(C)(C)C + O (water)	imine formation with methylamine	-6.6	1.5	-0.3
CC(=O)C=CC(O)C(C)(C)C + [H][H] (hydrogen) ⇌ CC(O)C=CC(O)C(C)(C)C	hydrogenation of the C=O bond	-52.0	-14.9	2.6
CC(=O)C=CC(O)C(C)(C)C + Br (hydrogen bromide) ⇌ CC(=O)C(Br)CC(O)C(C)(C)C	addition of hydrogen bromide to the C=C bond	-63.8	-15.8	2.8
CC(=O)C=CC(O)C(C)(C)C + Br (hydrogen bromide) ⇌ CC(=O)CC(Br)C(O)C(C)(C)C	addition of hydrogen bromide to the C=C bond	-63.3	-15.3	2.7
CC(=O)C=CC(O)C(C)(C)C + O (water) ⇌ CC(=O)C(O)CC(O)C(C)(C)C	addition of water to the C=C bond	-50.8	0.6	-0.1
CC(=O)C=CC(O)C(C)(C)C + [H][H] (hydrogen) ⇌ CC(=O)CCC(O)C(C)(C)C	hydrogenation of the C=C bond	-120.5	-81.2	14.2
CC(=O)C=CC(O)C(C)(C)C + BrBr (bromine) ⇌ CC(=O)C(Br)C(Br)C(O)C(C)(C)C	addition of bromine to the C=C bond	-87.9	-35.6	6.2
CC(=O)CC(=O)C=CC(O)Cl + O (water) ⇌ CC(=O)CC(=O)C=CC(O)O + Cl (hydrogen chloride)	exchange of chlorine for hydroxyl	-1.1	1.2	-0.2
CC(=O)CC(=O)C=CC(O)Cl + C#N (hydrogen cyanide) ⇌ CC(O)(C#N)CC(=O)C=CC(O)Cl	addition of hydrogen cyanide to the carbonyl group	-52.5	-2.1	0.4
CC(=O)CC(=O)C=CC(O)Cl + BrBr (bromine) ⇌ CC(=O)CC(=O)C(Br)C(Br)C(O)Cl	addition of bromine to the C=C bond	-105.1	-54.1	9.5
CC(=O)CC(=O)C=CC(O)Cl + Cl (hydrogen chloride) ⇌ CC(=O)CC(=O)C(Cl)CC(O)Cl	addition of hydrogen chloride to the C=C bond	-57.7	-13.1	2.3
CC(=O)CC(=O)C=CC(O)Cl + C#N (hydrogen cyanide) ⇌ CC(=O)CC(O)(C#N)C=CC(O)Cl	addition of hydrogen cyanide to the carbonyl group	-44.5	3.1	-0.5
CC(=O)CC(=O)C=CC(O)Cl + Cl (hydrogen chloride) ⇌ CC(=O)CC(=O)CC(Cl)C(O)Cl	addition of hydrogen chloride to the C=C bond	-55.1	-7.1	1.3
CC(=O)CC(=O)C=CC(O)Cl + C=CC=C (1,3-butadiene) ⇌ CC(=O)CC(=O)C1CC=CCC1C(O)Cl	Diels-Alder reaction with 1,3-butadiene	-172.7	-107.1	18.8
CC(=O)CC(=O)C=CC(O)Cl + NO (hydroxylamine) ⇌ CC(=O)CC(C=CC(O)Cl)=NO + O (water)	oxime formation	-55.6	-48.8	8.5
CC(=O)CC(=O)C=CC(O)c1ccco1 + Cl (hydrogen chloride) ⇌ CC(=O)CC(=O)CC(Cl)C(O)c1ccco1	addition of hydrogen chloride to the C=C bond	-61.4	-16.7	2.9
CC(=O)CC(=O)C=CC(O)c1ccco1 + Cl (hydrogen chloride) ⇌ CC(=O)CC(=O)C(Cl)CC(O)c1ccco1	addition of hydrogen chloride to the C=C bond	-51.9	-6.0	1.0
CC(=O)CC(=O)C=CC(O)c1ccco1 + ClCl (chlorine) ⇌ CC(=O)CC(=O)C=CC(O)c1cc(Cl)co1 + Cl (hydrogen chloride)	chlorination of the aromatic ring	-106.1	-103.0	18.1
CC(=O)CC(=O)C=CC(O)c1ccco1 + C=CC=C (1,3-butadiene) ⇌ CC(=O)CC(=O)C1CC=CCC1C(O)c1ccco1	Diels-Alder reaction with 1,3-butadiene	-167.4	-97.9	17.2
CC(=O)CC(=O)C=CC(O)c1ccco1 + ClCl (chlorine) ⇌ CC(=O)CC(=O)C=CC(O)c1ccc(Cl)o1 + Cl (hydrogen chloride)	chlorination of the aromatic ring	-107.9	-104.3	18.3
CC(=O)CC(=O)C=CC(O)c1ccco1 + C (methane) ⇌ CC=O (acetaldehyde) + CCC(=O)C=CC(O)c1ccco1	exchange of groups with methane	35.2	23.7	-4.2
CC(=O)CC(=O)C=CC(O)c1ccco1 + O (water) ⇌ CC(=O)CC(O)(O)C=CC(O)c1ccco1	hydration of the carbonyl group	-23.2	26.9	-4.7
CC(=O)CC(=O)C=CC(O)c1ccco1 + ClCl (chlorine) ⇌ CC(=O)CC(=O)C=CC(O)(Cl)c1ccco1 + Cl (hydrogen chloride)	chlorination of a saturated carbon	-126.3	-122.6	21.5
CC(=O)NC(=O)C=CC(O)C#N + C=CC=C (1,3-butadiene) ⇌ CC(=O)NC(=O)C1CC=CCC1C(O)C#N	Diels-Alder reaction with 1,3-butadiene	-173.1	-112.3	19.7
CC(=O)NC(=O)C=CC(O)C#N + O (water) ⇌ CC(=O)NC(=O)C=CC(O)C(N)=O	addition of water to the C≡N bond	-106.4	-61.4	10.8
CC(=O)NC(=O)C=CC(O)C#N + Cl (hydrogen chloride) ⇌ CC(=O)NC(=O)C(Cl)CC(O)C#N	addition of hydrogen chloride to the C=C bond	-58.4	-16.6	2.9
CC(=O)NC(=O)C=CC(O)C#N + O (water) ⇌ CC(=O)NC(=O)C(O)CC(O)C#N	addition of water to the C=C bond	-58.9	-12.0	2.1
CC(=O)NC(=O)C=CC(O)C#N + ClCl (chlorine) ⇌ CC(=O)NC(=O)C=CC(O)(Cl)C#N + Cl (hydrogen chloride)	chlorination of a saturated carbon	-108.3	-109.5	19.2
CC(=O)NC(=O)C=CC(O)C#N + O (water) ⇌ CC(=O)NC(=O)CC(O)C(O)C#N	addition of water to the C=C bond	-55.0	-10.5	1.8
CC(=O)NC(=O)C=CC(O)C#N + BrBr (bromine) ⇌ CC(=O)NC(=O)C(Br)C(Br)C(O)C#N	addition of bromine to the C=C bond	-96.0	-49.4	8.6
CC(=O)NC(=O)C=CC(O)C#N + [H][H] (hydrogen) ⇌ CC(=O)NC(=O)CCC(O)C#N	hydrogenation of the C=C bond	-138.5	-102.3	17.9
CC(=O)NC(=O)C=CC(O)CC(=O)O + O (water) ⇌ CC(N)=O (acetamide) + O=C(O)C=CC(O)CC(=O)O	hydrolysis of the C(=O)-N bond	-8.6	-22.6	4.0
CC(=O)NC(=O)C=CC(O)CC(=O)O + ClCl (chlorine) ⇌ O=C(O)CC(O)C=CC(=O)NC(=O)CCl + Cl (hydrogen chloride)	chlorination of a saturated carbon	-95.2	-91.0	15.9
CC(=O)NC(=O)C=CC(O)CC(=O)O + ClCl (chlorine) ⇌ CC(=O)NC(=O)C=CC(O)C(Cl)C(=O)O + Cl (hydrogen chloride)	chlorination of a saturated carbon	-94.2	-92.0	16.1
CC(=O)NC(=O)C=CC(O)CC(=O)O + O (water) ⇌ CC(=O)O (acetic acid) + NC(=O)C=CC(O)CC(=O)O	hydrolysis of the C(=O)-N bond	-10.5	-17.6	3.1
CC(=O)NC(=O)C=CC(O)CC(=O)O + Br (hydrogen bromide) ⇌ CC(=O)NC(=O)C(Br)CC(O)CC(=O)O	addition of hydrogen bromide to the C=C bond	-41.1	2.0	-0.3
CC(=O)NC(=O)C=CC(O)CC(=O)O + BrBr (bromine) ⇌ CC(=O)NC(=O)C(Br)C(Br)C(O)CC(=O)O	addition of bromine to the C=C bond	-102.6	-51.9	9.1
CC(=O)NC(=O)C=CC(O)CC(=O)O + C=CC=C (1,3-butadiene) ⇌ CC(=O)NC(=O)C1CC=CCC1C(O)CC(=O)O	Diels-Alder reaction with 1,3-butadiene	-140.6	-76.7	13.4
CC(=O)OC(=O)C=CC(C)O + [H][H] (hydrogen) ⇌ CC(=O)OC(=O)CCC(C)O	hydrogenation of the C=C bond	-120.9	-81.1	14.2
CC(=O)OC(=O)C=CC(C)O + BrBr (bromine) ⇌ CC(=O)OC(=O)C(Br)C(Br)C(C)O	addition of bromine to the C=C bond	-96.0	-41.6	7.3
CC(=O)OC(=O)C=CC(C)O + Br (hydrogen bromide) ⇌ CC(=O)OC(=O)CC(Br)C(C)O	addition of hydrogen bromide to the C=C bond	-73.6	-26.3	4.6
CC(=O)OC(=O)C=CC(C)O + Cl (hydrogen chloride) ⇌ CC(=O)OC(=O)C(Cl)CC(C)O	addition of hydrogen chloride to the C=C bond	-49.5	-1.3	0.2
CC(=O)OC(=O)C=CC(C)O + C (methane) ⇌ C=CC(=O)OC(C)=O + CC(C)O (2-propanol)	exchange of groups with methane	20.4	11.1	-2.0
CC(=O)OC(=O)C=CC(C)O + Br (hydrogen bromide) ⇌ CC(=O)OC(=O)C(Br)CC(C)O	addition of hydrogen bromide to the C=C bond	-59.1	-13.7	2.4
CC(=O)OC(=O)C=CC(C)O + O (water) ⇌ CC(=O)O (acetic acid) + CC(O)C=CC(=O)O	hydrolysis of the C(=O)-O bond	-45.0	-50.8	8.9
CC(=O)OC(=O)C=CC(C)O ⇌ C=CC=CC(=O)OC(C)=O + O (water)	loss of water	30.9	-15.2	2.7